Geometry (calculated, isolated molecules, Å, at the energy minimum)

ON[C@H]1C[C@H]2CCC[C@]2(NO)[C@@H]1Oc1cnsc1, C11H17N3O3S

Rotational constants (GHz): 0.562, 0.270, 0.229

35
ON[C@H]1C[C@H]2CCC[C@]2(NO)[C@@H]1Oc1cnsc1
C -0.357 0.007 0.881
C 1.290 0.213 -2.601
H 1.263 -1.987 -2.833
O 0.816 -0.023 1.687
N -2.465 -1.175 1.189
C -1.033 -1.388 0.980
C 0.292 -1.278 -1.009
H 2.962 0.431 3.293
N -1.316 0.540 -1.295
H -0.302 -1.213 -3.083
C 1.082 0.930 -1.237
H 2.351 0.124 -2.828
C 0.612 -1.184 -2.491
C -0.068 0.153 -0.618
H 1.966 0.831 -0.608
C 1.308 1.194 2.032
H -0.590 -1.928 1.820
H 0.047 2.709 1.024
H 1.229 -1.472 -0.474
C 0.862 2.441 1.677
C -0.783 -2.129 -0.356
O -1.648 1.869 -0.829
H -3.756 -2.529 0.856
H 0.870 1.991 -1.349
N 2.849 2.502 3.174
O -3.036 -2.461 1.487
H -1.024 0.791 1.248
H -2.075 -0.015 -0.906
C 2.441 1.285 2.885
H -0.484 -3.162 -0.196
H -2.580 -0.665 2.060
H 0.837 0.788 -3.406
S 1.873 3.592 2.423
H -1.731 2.359 -1.649
H -1.703 -2.141 -0.945

ON[C@H]1C[C@H]2CCCCS[C@]2(C(F)F)CNCN1, C11H21F2N3OS

Rotational constants (GHz): 0.513, 0.293, 0.253

39
ON[C@H]1C[C@H]2CCCCS[C@]2(C(F)F)CNCN1
C 0.447 -0.499 -1.433
H -1.007 1.585 -1.015
C -0.809 -2.471 1.240
H -0.736 3.564 2.380
H -1.434 1.083 1.954
H 2.032 2.956 0.787
F 0.534 -0.766 -3.781
O -1.697 3.636 2.247
N -1.921 2.866 1.073
S 1.545 -1.974 -1.335
C 0.461 -3.254 0.936
H 0.244 -4.034 0.203
F -1.195 0.286 -2.975
C 1.235 2.352 0.354
N 1.873 1.216 -0.309
H -0.633 -1.811 2.095
C -1.078 1.683 1.114
C -1.342 -1.626 0.084
H -2.347 -1.291 0.345
H -2.344 0.731 -0.318
H -1.451 -2.257 -0.801
C -1.281 0.927 -0.193
H 2.125 0.539 -2.266
H 0.783 -3.759 1.850
H -1.613 3.452 0.298
H 1.829 -1.543 1.019
H 0.733 1.376 2.067
H 2.856 1.403 -0.419
H -0.889 -1.664 -2.726
H 0.722 1.565 -2.049
C 1.314 0.771 -1.581
C -0.326 -0.735 -2.726
H -1.580 -3.178 1.552
H 2.540 -3.033 0.440
C 1.632 -2.429 0.415
C -0.472 -0.387 -0.207
H 0.234 -0.299 0.618
H 0.703 2.986 -0.364
N 0.312 2.034 1.428